# Conformers, calculated (isolated molecules, atoms numbered as in the SMILES, hydrogens last, machine-learned potential, ±0.1 kcal/mol)

## C=CCC(=S)C[SiH3]

| conformer | shape | energy above the lowest (kcal/mol) |
| --- | --- | --- |
| 1 | C1-C2-C3-C4 116°; C2-C3-C4-S5 104°; C3-C4-C6-Si7 -91° | 0.00 |
| 2 | C1-C2-C3-C4 115°; C2-C3-C4-S5 123°; C3-C4-C6-Si7 106° | 0.68 |
| 3 | C1-C2-C3-C4 -11°; C2-C3-C4-S5 104°; C3-C4-C6-Si7 -92° | 0.78 |
| 4 | C1-C2-C3-C4 113°; C2-C3-C4-S5 -108°; C3-C4-C6-Si7 93° | 0.85 |
| 5 | C1-C2-C3-C4 -114°; C2-C3-C4-S5 122°; C3-C4-C6-Si7 105° | 1.39 |

## C=CCC(O)(O)Cc1ccc(C)cc1

| conformer | shape | energy above the lowest (kcal/mol) |
| --- | --- | --- |
| 1 | C1-C2-C3-C4 106°; C2-C3-C4-O5 -60°; C3-C4-O5-H20 51°; C3-C4-O6-H21 177°; C3-C4-C7-C8 -172° | 0.00 |
| 2 | C1-C2-C3-C4 106°; C2-C3-C4-O5 -58°; C3-C4-O5-H20 43°; C3-C4-O6-H21 -172°; C3-C4-C7-C8 55° | 0.81 |
| 3 | C1-C2-C3-C4 -106°; C2-C3-C4-O5 -61°; C3-C4-O5-H20 172°; C3-C4-O6-H21 -44°; C3-C4-C7-C8 -55° | 0.83 |
| 4 | C1-C2-C3-C4 -120°; C2-C3-C4-O5 -178°; C3-C4-O5-H20 67°; C3-C4-O6-H21 171°; C3-C4-C7-C8 -171° | 0.89 |